# Conformers, calculated (isolated molecules, atoms numbered as in the SMILES, hydrogens last, from a machine-learned potential, ±0.4 kJ/mol)

## C=CN1[C@@H]2SC[C@@H](C(=O)OC)[C@H]2CC[C@]1(C)C#C[C@H]1CCCCN1

conformer: shape | ΔE (kJ/mol)
- 1: C1-C2-N3-C4 -1°; C6-C7-C8-O9 122°; C7-C8-O10-C11 180°; C18 on C19 equatorial | 0.0
- 2: C1-C2-N3-C4 -2°; C6-C7-C8-O9 -159°; C7-C8-O10-C11 178°; C18 on C19 equatorial | 0.5
- 3: C1-C2-N3-C4 -2°; C6-C7-C8-O9 34°; C7-C8-O10-C11 -177°; C18 on C19 equatorial | 1.3
- 4: C1-C2-N3-C4 -144°; C6-C7-C8-O9 -150°; C7-C8-O10-C11 178°; C18 on C19 axial | 4.0
- 5: C1-C2-N3-C4 145°; C6-C7-C8-O9 114°; C7-C8-O10-C11 178°; C18 on C19 axial | 9.3

## O=C(/C=C\c1ccncc1)COC(F)(F)F

- 1: O1-C2-C3-C4 137°; C3-C4-C5-C6 137°; O1-C2-C11-O12 159°; C2-C11-O12-C13 171°; C11-O12-C13-F14 -60° | 0.0
- 2: O1-C2-C3-C4 135°; C3-C4-C5-C6 -44°; O1-C2-C11-O12 162°; C2-C11-O12-C13 -86°; C11-O12-C13-F14 172° | 1.8
- 3: O1-C2-C3-C4 25°; C3-C4-C5-C6 41°; O1-C2-C11-O12 -157°; C2-C11-O12-C13 86°; C11-O12-C13-F14 -54° | 2.8
- 4: O1-C2-C3-C4 129°; C3-C4-C5-C6 143°; O1-C2-C11-O12 -6°; C2-C11-O12-C13 -93°; C11-O12-C13-F14 178° | 3.6
- 5: O1-C2-C3-C4 -12°; C3-C4-C5-C6 -38°; O1-C2-C11-O12 161°; C2-C11-O12-C13 177°; C11-O12-C13-F14 58° | 4.3

## CSc1cncnc1C(=O)n1cc([N+](=O)[O-])cc1NC#N

- 1: C1-S2-C3-C4 17°; N7-C8-C9-O10 138°; C8-C9-N11-C12 -15°; C12-C13-N14-O15 180°; C17-C18-N19-C20 -4°; hydrogen bond N19-H···O10 1.94 Å | 0.0
- 2: C1-S2-C3-C4 -96°; N7-C8-C9-O10 105°; C8-C9-N11-C12 -3°; C12-C13-N14-O15 -1°; C17-C18-N19-C20 0°; hydrogen bond N19-H···O10 1.95 Å | 1.7
- 3: C1-S2-C3-C4 144°; N7-C8-C9-O10 118°; C8-C9-N11-C12 -8°; C12-C13-N14-O15 179°; C17-C18-N19-C20 -3°; hydrogen bond N19-H···O10 1.94 Å | 7.5
- 4: C1-S2-C3-C4 32°; N7-C8-C9-O10 116°; C8-C9-N11-C12 172°; C12-C13-N14-O15 -1°; C17-C18-N19-C20 105° | 8.9

## CP(C)[C@@H]1C[C@@]2(/C=N/O)CCC[C@@H](OC(F)(F)F)[C@H]2N1

- 1: C1-P2-C4-C5 175°; C5-C6-C7-N8 -124°; C7-N8-O9-H31 -178°; C12-C13-O14-C15 -144°; C13-O14-C15-F16 62°; C5 on C6 equatorial; C7 on C6 axial; O14 on C13 equatorial; N20 on C19 axial | 0.0
- 2: C1-P2-C4-C5 -171°; C5-C6-C7-N8 131°; C7-N8-O9-H31 179°; C12-C13-O14-C15 -105°; C13-O14-C15-F16 58°; C5 on C6 axial; C7 on C6 equatorial; O14 on C13 axial; N20 on C19 equatorial | 9.4
- 3: C1-P2-C4-C5 -69°; C5-C6-C7-N8 3°; C7-N8-O9-H31 179°; C12-C13-O14-C15 -136°; C13-O14-C15-F16 -57°; C5 on C6 equatorial; C7 on C6 axial; O14 on C13 equatorial; N20 on C19 axial | 11.8
- 4: C1-P2-C4-C5 -64°; C5-C6-C7-N8 3°; C7-N8-O9-H31 -180°; C12-C13-O14-C15 -105°; C13-O14-C15-F16 -61° | 16.2
- 5: C1-P2-C4-C5 -59°; C5-C6-C7-N8 -120°; C7-N8-O9-H31 179°; C12-C13-O14-C15 -103°; C13-O14-C15-F16 176° | 19.2

## CP(C)[C@@H]1C[C@@]2(/C=N/O)CCC[C@H](OC(F)(F)F)[C@@H]2N1

- 1: C1-P2-C4-C5 -71°; C5-C6-C7-N8 113°; C7-N8-O9-H31 -179°; C12-C13-O14-C15 106°; C13-O14-C15-F16 -176°; C5 on C6 equatorial; C7 on C6 axial; O14 on C13 axial; N20 on C19 equatorial | 0.0
- 2: C1-P2-C4-C5 73°; C5-C6-C7-N8 106°; C7-N8-O9-H31 -179°; C12-C13-O14-C15 104°; C13-O14-C15-F16 -176°; C5 on C6 equatorial; C7 on C6 axial; O14 on C13 axial; N20 on C19 equatorial | 4.5
- 3: C1-P2-C4-C5 45°; C5-C6-C7-N8 106°; C7-N8-O9-H31 -178°; C12-C13-O14-C15 102°; C13-O14-C15-F16 64°; C5 on C6 equatorial; C7 on C6 axial; O14 on C13 axial; N20 on C19 equatorial | 9.6
- 4: C1-P2-C4-C5 -71°; C5-C6-C7-N8 128°; C7-N8-O9-H31 -180°; C12-C13-O14-C15 90°; C13-O14-C15-F16 -58° | 17.7

## CP(C)[C@@H]1C[C@@]2(/C=N\O)CCC[C@@H](OC(F)(F)F)[C@@H]2N1

- 1: C1-P2-C4-C5 171°; C5-C6-C7-N8 69°; C7-N8-O9-H31 -179°; C12-C13-O14-C15 -104°; C13-O14-C15-F16 56°; C5 on C6 equatorial; C7 on C6 axial; O14 on C13 equatorial; N20 on C19 equatorial | 0.0
- 2: C1-P2-C4-C5 -179°; C5-C6-C7-N8 70°; C7-N8-O9-H31 -178°; C12-C13-O14-C15 -103°; C13-O14-C15-F16 176°; C5 on C6 equatorial; C7 on C6 axial; O14 on C13 equatorial; N20 on C19 equatorial | 2.0
- 3: C1-P2-C4-C5 46°; C5-C6-C7-N8 68°; C7-N8-O9-H31 -180°; C12-C13-O14-C15 -103°; C13-O14-C15-F16 -64°; C5 on C6 equatorial; C7 on C6 axial; O14 on C13 equatorial; N20 on C19 equatorial | 2.7